**Conformers, computed (gas phase, atoms numbered as in the SMILES, hydrogens last, machine-learned potential, ±0.4 kJ/mol)**

COc1ccc([C@@H]2CC[C@@H](C(F)F)C2=O)cc1

conformer: shape | ΔE (kJ/mol)
- 1: C1-O2-C3-C4 -180°; C5-C6-C7-C8 71°; C9-C10-C11-F12 55° | 0.00
- 2: C1-O2-C3-C4 179°; C5-C6-C7-C8 0°; C9-C10-C11-F12 54° | 0.48
- 3: C1-O2-C3-C4 -1°; C5-C6-C7-C8 1°; C9-C10-C11-F12 -64° | 0.52
- 4: C1-O2-C3-C4 179°; C5-C6-C7-C8 -1°; C9-C10-C11-F12 -66° | 2.06
- 5: C1-O2-C3-C4 -178°; C5-C6-C7-C8 124°; C9-C10-C11-F12 -68° | 5.66

COc1ccc([C@@H]2CC[C@H](C(F)F)C2=O)cc1

- 1: C1-O2-C3-C4 1°; C5-C6-C7-C8 -115°; C9-C10-C11-F12 -51° | 0.00
- 2: C1-O2-C3-C4 1°; C5-C6-C7-C8 68°; C9-C10-C11-F12 -51° | 0.25
- 3: C1-O2-C3-C4 -179°; C5-C6-C7-C8 -171°; C9-C10-C11-F12 -51° | 2.81
- 4: C1-O2-C3-C4 1°; C5-C6-C7-C8 2°; C9-C10-C11-F12 -50° | 2.84
- 5: C1-O2-C3-C4 0°; C5-C6-C7-C8 -173°; C9-C10-C11-F12 -52° | 3.07

CC(C)(C)/C=C/C=C/[SiH3]

- 1: C1-C2-C5-C6 121°; C5-C6-C7-C8 180° | 0.00
- 2: C1-C2-C5-C6 3°; C5-C6-C7-C8 33° | 13.03

CC(C)(C)/C=C\C=C/[SiH3]

- 1: C1-C2-C5-C6 -62°; C5-C6-C7-C8 -179° | 0.00
- 2: C1-C2-C5-C6 121°; C5-C6-C7-C8 -178° | 1.56
- 3: C1-C2-C5-C6 122°; C5-C6-C7-C8 90° | 15.10

CC(C)(C)/C=C\C=C\[SiH3]

- 1: C1-C2-C5-C6 -62°; C5-C6-C7-C8 -180° | 0.00
- 2: C1-C2-C5-C6 0°; C5-C6-C7-C8 180° | 1.41
- 3: C1-C2-C5-C6 23°; C5-C6-C7-C8 56° | 18.74

COC(=O)[C@@H]1CCCC[C@@H](C(C)C)[C@@H](Br)N1

- 1: C1-O2-C3-O4 1°; O2-C3-C5-C6 -57°; C9-C10-C11-C12 -168°; hydrogen bond N16-H···O4 2.04 Å | 0.00
- 2: C1-O2-C3-O4 5°; O2-C3-C5-C6 -171°; C9-C10-C11-C12 68° | 9.87
- 3: C1-O2-C3-O4 2°; O2-C3-C5-C6 175°; C9-C10-C11-C12 -81° | 13.89
- 4: C1-O2-C3-O4 -1°; O2-C3-C5-C6 138°; C9-C10-C11-C12 -84° | 14.00